Conformers of N#Cc1ccc(CC(=O)OCCN)cc1 (calculated, isolated molecules, atoms numbered as in the SMILES, hydrogens last, from a machine-learned potential, ±0.1 kcal/mol)

conformer: shape | energy above the lowest (kcal/mol)
- 1: C5-C6-C7-C8 -84°; C6-C7-C8-O9 103°; C7-C8-O10-C11 170°; C8-O10-C11-C12 -81°; O10-C11-C12-N13 -60° | 0.00
- 2: C5-C6-C7-C8 96°; C6-C7-C8-O9 108°; C7-C8-O10-C11 174°; C8-O10-C11-C12 -162°; O10-C11-C12-N13 62° | 0.56
- 3: C5-C6-C7-C8 104°; C6-C7-C8-O9 98°; C7-C8-O10-C11 177°; C8-O10-C11-C12 -175°; O10-C11-C12-N13 -64° | 0.72
- 4: C5-C6-C7-C8 35°; C6-C7-C8-O9 -131°; C7-C8-O10-C11 -176°; C8-O10-C11-C12 94°; O10-C11-C12-N13 -59° | 0.73
- 5: C5-C6-C7-C8 99°; C6-C7-C8-O9 97°; C7-C8-O10-C11 176°; C8-O10-C11-C12 -179°; O10-C11-C12-N13 -62° | 0.90